Distorted molecules, computed positions (Å) and forces (eV/Å, ±0.009). Atoms in the order of the SMILES, hydrogens last

C/C(=C\CCO)CC(=O)O

Energy above the relaxed shape: 4.971 eV

atom x y z Fx Fy Fz
C1 -0.773 -1.523 0.654 2.772 4.211 -3.646
C2 -0.325 0.012 0.172 -5.158 -0.166 0.982
C3 0.860 0.475 -0.147 -5.949 6.599 -0.479
C4 1.930 -0.233 -0.351 10.978 -5.710 4.965
C5 2.307 -0.587 -1.666 6.471 -1.749 -1.603
O6 1.487 -1.423 -2.249 -6.115 -1.108 -1.555
C7 -1.571 1.040 0.177 1.135 -8.111 3.658
C8 -2.014 1.303 1.558 -0.693 0.104 5.203
O9 -1.577 0.976 2.703 -0.750 0.574 -4.302
O10 -3.168 2.084 1.577 3.179 -1.381 -10.550
H11 0.173 -1.934 0.446 0.700 -1.666 0.589
H12 -1.518 -1.907 0.026 -0.970 -0.412 -0.996
H13 -1.094 -1.412 1.600 -0.688 -0.074 3.384
H14 0.928 1.606 -0.510 -0.328 -2.216 0.907
H15 2.076 -1.219 0.217 -1.239 1.020 -0.305
H16 2.914 0.223 0.131 -1.737 -0.064 -0.949
H17 2.422 0.301 -2.169 0.543 2.257 -1.983
H18 3.398 -1.242 -1.837 -2.478 2.313 1.252
H19 0.579 -0.968 -2.095 1.668 -1.646 -0.760
H20 -1.376 1.909 -0.142 1.502 6.330 -3.350
H21 -2.408 0.535 -0.252 -0.558 0.085 -0.854
H22 -3.314 2.117 2.397 -2.284 0.811 10.393

Bond to hydrogen, length, relaxed length, force on H away from its neighbour:
C1–H11 1.052 1.085 1.164
C1–H12 1.047 1.092 1.438
C1–H13 1.005 1.090 3.396
C3–H14 1.190 1.087 -2.402
C4–H15 1.147 1.088 -1.185
C4–H16 1.187 1.092 -1.850
C5–H17 1.027 1.096 2.983
C5–H18 1.284 1.088 -3.452
O6–H19 1.027 0.962 -2.317
C7–H20 0.946 1.092 7.254
C7–H21 1.068 1.092 0.740
O10–H22 0.834 0.966 10.656

C=C(C)C1=C[C@@H](CN)C1

Energy above the relaxed shape: 7.160 eV

atom x y z Fx Fy Fz
C1 -0.226 -0.384 -2.903 6.725 2.082 -2.736
C2 -0.839 -0.715 -1.836 4.653 2.981 3.796
C3 -2.022 -1.390 -1.806 -4.582 -5.824 2.091
C4 -0.120 -0.073 -0.508 -19.344 -11.968 -4.459
C5 -0.951 0.058 0.698 -2.503 -5.408 -2.278
C6 0.093 0.819 1.197 3.008 1.920 4.169
C7 0.985 0.102 2.300 -0.777 4.897 0.747
N8 2.090 0.953 2.769 -1.287 0.303 2.822
C9 0.643 0.824 -0.194 14.344 11.580 3.023
H10 -0.187 -0.906 -3.853 -0.900 0.473 -0.222
H11 0.841 0.260 -2.697 -2.915 -1.664 -0.959
H12 -2.779 -0.828 -1.279 -0.665 0.428 -0.513
H13 -2.393 -1.986 -2.701 0.539 1.693 0.526
H14 -2.011 -2.297 -1.083 0.511 1.174 -0.585
H15 -1.805 -0.605 1.267 2.146 1.765 -1.620
H16 -0.131 1.757 1.675 -0.125 0.845 -0.064
H17 1.499 -0.735 1.944 -0.252 -2.013 -0.160
H18 0.392 0.211 3.182 -1.102 -2.001 0.481
H19 2.656 0.926 2.020 3.236 1.346 -2.332
H20 2.030 1.813 3.392 -0.306 -1.823 -1.930
H21 0.865 1.915 -0.629 -0.613 -2.533 0.321
H22 1.625 0.200 -0.147 0.211 1.749 -0.119

Bond to hydrogen, length, relaxed length, force on H away from its neighbour:
C1–H10 1.085 1.080 -0.066
C1–H11 1.263 1.082 -3.467
C3–H12 1.080 1.090 0.438
C3–H13 1.137 1.088 -1.477
C3–H14 1.160 1.091 -1.278
C5–H15 1.222 1.083 -3.212
C6–H16 1.076 1.093 0.734
C7–H17 1.045 1.092 1.543
C7–H18 1.068 1.092 0.805
N8–H19 0.939 1.012 3.771
N8–H20 1.064 1.011 -2.587
C9–H21 1.195 1.091 -2.543
C9–H22 1.164 1.091 -0.764